Heats of reaction (calculated, gas phase, 298.15 K, ±2 to 4 kJ/mol)

| reaction | type | ΔH (kJ/mol) | Gibbs energy of reaction (kJ/mol) |
| --- | --- | --- | --- |
| c1cc(SC2CCCCCS2)ncn1 + O[N+](=O)[O-] (nitric acid) -> O=[N+]([O-])c1nccc(SC2CCCCCS2)n1 + O (water) | nitration of the aromatic ring with nitric acid | -103 | -97 |
| c1cc(SC2CCCCCS2)ncn1 + O[N+](=O)[O-] (nitric acid) -> O=[N+]([O-])c1cc(SC2CCCCCS2)ncn1 + O (water) | nitration of the aromatic ring with nitric acid | -108 | -102 |
| c1cc(SC2CCCCCS2)ncn1 + ClCl (chlorine) -> Clc1cc(SC2CCCCCS2)ncn1 + Cl (hydrogen chloride) | chlorination of the aromatic ring | -124 | -122 |
| c1cc(SC2CCCCCS2)ncn1 + ClCl (chlorine) -> ClC1CCCC(Sc2ccncn2)SC1 + Cl (hydrogen chloride) | chlorination of a saturated carbon | -131 | -127 |
| CC(=O)c1ccc2c(C(N)=O)c[nH]c2c1 + NO (hydroxylamine) -> CC(=NO)c1ccc2c(C(N)=O)c[nH]c2c1 + O (water) | oxime formation | -39 | -34 |
| CC(=O)c1ccc2c(C(N)=O)c[nH]c2c1 + C#N (hydrogen cyanide) -> CC(O)(C#N)c1ccc2c(C(N)=O)c[nH]c2c1 | addition of hydrogen cyanide to the carbonyl group | -32 | 16 |
| CC(=O)c1ccc2c(C(N)=O)c[nH]c2c1 + O[N+](=O)[O-] (nitric acid) -> CC(=O)c1cc([N+](=O)[O-])c2c(C(N)=O)c[nH]c2c1 + O (water) | nitration of the aromatic ring with nitric acid | -104 | -97 |
| CC(=O)c1ccc2c(C(N)=O)c[nH]c2c1 + C (methane) -> CC (ethane) + NC(=O)c1c[nH]c2cc(C=O)ccc12 | exchange of groups with methane | 36 | 33 |
| C=CCCC=N + O (water) -> CC(O)CCC=N | addition of water to the C=C bond | -55 | -6 |
| C=CCCC=N + Br (hydrogen bromide) -> N=CCCCCBr | addition of hydrogen bromide to the C=C bond | -71 | -27 |
| C=CCCC=N + O (water) -> N=CCCCCO | addition of water to the C=C bond | -35 | 15 |
| C=CCCC=N + ClCl (chlorine) -> C=CC(Cl)CC=N + Cl (hydrogen chloride) | chlorination of a saturated carbon | -122 | -120 |
| C1CCC23OCNC2CCCC3C1 + ClCl (chlorine) -> ClC1CCCC2CCCC3NCOC123 + Cl (hydrogen chloride) | chlorination of a saturated carbon | -122 | -119 |
| C1CCC23OCNC2CCCC3C1 + ClCl (chlorine) -> ClC1CCC23OCNC2CCCC3C1 + Cl (hydrogen chloride) | chlorination of a saturated carbon | -127 | -126 |
| CC(=O)Oc1ccc(C=O)nn1 + O (water) -> CC(=O)O (acetic acid) + O=Cc1ccc(O)nn1 | hydrolysis of the C(=O)-O bond | -36 | -40 |
| CC(=O)Oc1ccc(C=O)nn1 + ClCl (chlorine) -> CC(=O)Oc1nnc(C=O)cc1Cl + Cl (hydrogen chloride) | chlorination of the aromatic ring | -112 | -110 |
| CC(=O)Oc1ccc(C=O)nn1 + [H][H] (hydrogen) -> CC(=O)Oc1ccc(CO)nn1 | hydrogenation of the C=O bond | -74 | -39 |
| CC(=O)Oc1ccc(C=O)nn1 + C (methane) -> CC (ethane) + O=COc1ccc(C=O)nn1 | exchange of groups with methane | 44 | 42 |
| C=Cc1ccc(NC(C)=O)nn1 + Br (hydrogen bromide) -> CC(=O)Nc1ccc(CCBr)nn1 | addition of hydrogen bromide to the C=C bond | -66 | -20 |
| C=Cc1ccc(NC(C)=O)nn1 + ClCl (chlorine) -> C=Cc1cc(Cl)c(NC(C)=O)nn1 + Cl (hydrogen chloride) | chlorination of the aromatic ring | -102 | -96 |
| C=Cc1ccc(NC(C)=O)nn1 + O (water) -> C=Cc1ccc(N)nn1 + CC(=O)O (acetic acid) | hydrolysis of the C(=O)-N bond | 7 | 2 |
| C=Cc1ccc(NC(C)=O)nn1 + Br (hydrogen bromide) -> CC(=O)Nc1ccc(C(C)Br)nn1 | addition of hydrogen bromide to the C=C bond | -69 | -23 |
| Cc1ccc(C=CC(C=O)C2CCC2)cc1 + O[N+](=O)[O-] (nitric acid) -> Cc1ccc(C=CC(C=O)C2CCC2)c([N+](=O)[O-])c1 + O (water) | nitration of the aromatic ring with nitric acid | -113 | -105 |
| Cc1ccc(C=CC(C=O)C2CCC2)cc1 + CN (methylamine) -> CN=CC(C=Cc1ccc(C)cc1)C1CCC1 + O (water) | imine formation with methylamine | -21 | -14 |
| Cc1ccc(C=CC(C=O)C2CCC2)cc1 + [H][H] (hydrogen) -> CCCCC(C=O)C=Cc1ccc(C)cc1 | opening of the four-membered ring with hydrogen | -140 | -109 |
| Cc1ccc(C=CC(C=O)C2CCC2)cc1 + C (methane) -> C=O (formaldehyde) + Cc1ccc(C=CC(C)C2CCC2)cc1 | exchange of groups with methane | 41 | 37 |